## Electron affinities of radicals, computed (isolated molecules, 298.15 K, ±0.5 kcal/mol)

| radical | anion | electron affinity (kcal/mol) |
| --- | --- | --- |
| [NH]CC1COOO1 | [NH-]CC1COOO1 | 31.0 |
| [NH]c1ccc(C2COOO2)cc1 | [NH-]c1ccc(C2COOO2)cc1 | 48.8 |
| [O]C(=O)CC1COOO1 | O=C([O-])CC1COOO1 | 92.8 |
| O=C(O)[CH]C1COOO1 | O=C(O)[CH-]C1COOO1 | 59.9 |
| [O]C1COOO1 | [O-]C1COOO1 | 69.6 |
| [O]CC1COOO1 | [O-]CC1COOO1 | 56.8 |